Geometry, computed (isolated molecules, Å, at the energy minimum)

CC[C@H]1S[C@H]1NC(C)=O, C6H11NOS

Rotational constants (GHz): 1.839, 0.995, 0.758

20
CC[C@H]1S[C@H]1NC(C)=O C6H11NOS
C 0.336 2.052 0.919
C -1.054 1.497 0.624
C -1.277 0.208 1.365
S -2.655 -0.889 0.869
C -0.866 -1.093 0.778
N -0.309 -1.142 -0.538
C 1.039 -1.223 -0.712
C 1.508 -1.368 -2.137
O 1.809 -1.181 0.232
H 0.447 2.273 1.981
H 0.507 2.974 0.366
H 1.109 1.334 0.648
H -1.181 1.322 -0.444
H -1.820 2.213 0.923
H -1.171 0.271 2.442
H -0.436 -1.826 1.446
H -0.932 -1.196 -1.322
H 0.700 -1.301 -2.861
H 2.243 -0.594 -2.339
H 2.002 -2.332 -2.239

CC(C)C[C@](N)(C#N)C(F)(F)F, C7H11F3N2

Rotational constants (GHz): 1.374, 0.670, 0.567

23
CC(C)C[C@](N)(C#N)C(F)(F)F C7H11F3N2
C 1.951 1.778 -0.196
C 0.529 1.226 -0.177
C -0.287 1.897 0.920
C 0.610 -0.294 -0.034
C -0.726 -1.056 -0.095
N -1.550 -0.570 -1.184
C -1.481 -0.923 1.167
N -2.071 -0.856 2.158
C -0.421 -2.563 -0.248
F 0.342 -3.023 0.739
F -1.546 -3.280 -0.269
F 0.216 -2.792 -1.400
H 2.452 1.581 0.754
H 1.942 2.856 -0.350
H 2.546 1.326 -0.990
H 0.059 1.452 -1.136
H -1.339 1.628 0.871
H -0.216 2.980 0.824
H 0.088 1.622 1.908
H 1.233 -0.684 -0.841
H 1.108 -0.551 0.903
H -1.041 -0.640 -2.055
H -2.398 -1.115 -1.268

CC(=O)Nc1onnc1C(=O)c1ccccc1, C11H9N3O3

Rotational constants (GHz): 1.144, 0.248, 0.205

26
CC(=O)Nc1onnc1C(=O)c1ccccc1 C11H9N3O3
C 3.269 -2.220 -2.795
C 2.863 -2.524 -1.379
O 3.318 -3.413 -0.709
N 1.869 -1.658 -0.908
C 1.291 -1.677 0.314
O 1.599 -2.539 1.237
N 0.699 -2.147 2.421
N 0.036 -1.179 2.050
C 0.308 -0.797 0.761
C -0.240 0.305 -0.013
O 0.216 0.484 -1.145
C -1.296 1.208 0.516
C -2.085 0.907 1.628
C -3.066 1.801 2.043
C -3.258 2.997 1.362
C -2.473 3.300 0.252
C -1.502 2.407 -0.173
H 3.528 -1.168 -2.904
H 4.117 -2.841 -3.056
H 2.439 -2.433 -3.469
H 1.510 -0.900 -1.482
H -1.940 -0.015 2.168
H -3.677 1.561 2.901
H -4.017 3.691 1.694
H -2.621 4.229 -0.279
H -0.888 2.620 -1.035

C[Si](C)(C)c1ccc2nc(B(O)O)ncc2n1, C10H14BN3O2Si

Rotational constants (GHz): 1.269, 0.180, 0.166

31
C[Si](C)(C)c1ccc2nc(B(O)O)ncc2n1 C10H14BN3O2Si
C 0.326 3.301 -2.386
Si 0.586 2.702 -0.637
C -0.509 3.624 0.553
C 2.375 2.847 -0.141
C 0.113 0.871 -0.544
C -0.374 0.116 -1.652
C -0.706 -1.204 -1.507
C -0.551 -1.791 -0.233
N -0.863 -3.099 -0.021
C -0.687 -3.570 1.198
B -1.045 -5.094 1.460
O -1.524 -5.855 0.452
O -0.867 -5.622 2.690
N -0.215 -2.859 2.274
C 0.086 -1.600 2.073
C -0.062 -0.981 0.808
N 0.265 0.328 0.658
H -0.716 3.201 -2.695
H 0.945 2.751 -3.097
H 0.592 4.356 -2.469
H -0.418 3.198 1.552
H -0.230 4.678 0.605
H -1.556 3.566 0.255
H 3.026 2.330 -0.846
H 2.526 2.406 0.845
H 2.685 3.892 -0.098
H -0.479 0.602 -2.612
H -1.077 -1.808 -2.323
H -1.587 -5.325 -0.348
H -0.522 -4.947 3.282
H 0.462 -1.014 2.904